## Geometry and vibrations of CC(=O)Nc1ccccc1N(C)[C@H](Cl)[P@](C)[N@]1C[C@]1(O)S, C13H19ClN3O2PS (calculated, isolated molecules, Å, at the energy minimum)

Frequencies (harmonic, cm-1): 13, 33, 36, 55, 68, 76, 78, 85, 102, 122, 141, 155, 177, 189, 207, 218, 224, 245, 248, 256, 268, 285, 293, 316, 345, 351, 365, 386, 421, 428, 488, 502, 524, 543, 576, 581, 586, 593, 653, 659, 670, 694, 709, 746, 766, 778, 809, 850, 857, 889, 892, 903, 911, 965, 971, 991, 994, 1003, 1016, 1030, 1056, 1065, 1099, 1114, 1140, 1143, 1154, 1177, 1179, 1188, 1222, 1247, 1261, 1274, 1281, 1312, 1323, 1341, 1372, 1402, 1414, 1459, 1463, 1473, 1475, 1487, 1491, 1497, 1500, 1504, 1525, 1563, 1642, 1648, 1759, 2699, 3024, 3028, 3050, 3082, 3097, 3119, 3122, 3125, 3130, 3144, 3168, 3189, 3202, 3213, 3222, 3254, 3592, 3801
Zero-point energy: 195.6 kcal/mol
Entropy at 298.15 K (vibrations below 60 cm^-1 counted as 60): 675.8 J/(mol K)
Rotational constants (GHz): 0.383, 0.156, 0.129

40
C13H19ClN3O2PS
C 0.5296 -0.8701 -3.7543
C -0.7254 -1.2890 -3.0241
O -1.3861 -2.2476 -3.3715
N -1.0142 -0.5145 -1.9307
C -2.0909 -0.6289 -1.0416
C -3.1742 -1.4841 -1.2449
C -4.2237 -1.4918 -0.3333
C -4.2118 -0.6591 0.7775
C -3.1261 0.1822 0.9898
C -2.0649 0.1997 0.0937
N -0.9201 1.0470 0.2853
C -1.2278 2.4019 0.7333
C 0.1453 0.4103 0.9764
Cl -0.2256 0.1282 2.7671
P 1.7561 1.3546 0.9121
C 1.8840 1.4419 -0.9160
N 2.8897 0.0895 1.1470
C 2.7653 -1.2174 1.8228
C 3.6729 -0.1664 2.3233
O 5.0237 -0.3880 2.1310
S 3.2825 0.8083 3.7818
H 1.3891 -1.3546 -3.2906
H 0.6871 0.2065 -3.7296
H 0.4577 -1.2102 -4.7818
H -0.4061 0.2640 -1.7308
H -3.1842 -2.1216 -2.1120
H -5.0600 -2.1544 -0.5041
H -5.0315 -0.6700 1.4809
H -3.0939 0.8181 1.8624
H -0.3449 3.0300 0.6233
H -2.0239 2.7987 0.1095
H -1.5366 2.4364 1.7809
H 0.2788 -0.5969 0.5815
H 2.8689 1.8378 -1.1580
H 1.1280 2.1190 -1.3145
H 1.7894 0.4555 -1.3711
H 1.8663 -1.4142 2.3910
H 3.2002 -2.0454 1.2788
H 5.4662 0.4662 2.1520
H 3.9909 0.0285 4.6076